Bond dissociation enthalpy by substituent, computed (gas phase, 298.15 K, from a machine-learned potential, ±0.02 eV):

substituent: molecule; product; bond dissociation enthalpy (eV)
- nitro: N=C(C[N+](=O)[O-])OCCF; N=[C]C[N+](=O)[O-] + [O]CCF; 4.312
- 4-cyanophenyl: N#Cc1ccc(CC(=N)OCCF)cc1; N#Cc1ccc(C[C]=N)cc1 + [O]CCF; 4.329
- vinyl: C=CCC(=N)OCCF; C=CC[C]=N + [O]CCF; 4.337
- trifluoromethyl: N=C(CC(F)(F)F)OCCF; N=[C]CC(F)(F)F + [O]CCF; 4.268
- phenoxy: N=C(COc1ccccc1)OCCF; N=[C]COc1ccccc1 + [O]CCF; 4.388